**Computed bond dissociation enthalpy by substituent (isolated molecules, 298.15 K, from a machine-learned potential, ±2 kJ/mol)**

{"substituent": "methoxymethyl", "molecule": "COCC(N)CC(C)(C)C", "product": "COCC(N)[CH]C(C)(C)C + [H]", "bond_dissociation_enthalpy_kj_per_mol": 411}
{"substituent": "4-nitrophenyl", "molecule": "CC(C)(C)CC(N)c1ccc([N+](=O)[O-])cc1", "product": "CC(C)(C)[CH]C(N)c1ccc([N+](=O)[O-])cc1 + [H]", "bond_dissociation_enthalpy_kj_per_mol": 411}
{"substituent": "aminomethyl", "molecule": "CC(C)(C)CC(N)CN", "product": "CC(C)(C)[CH]C(N)CN + [H]", "bond_dissociation_enthalpy_kj_per_mol": 413}
{"substituent": "cyanomethyl", "molecule": "CC(C)(C)CC(N)CC#N", "product": "CC(C)(C)[CH]C(N)CC#N + [H]", "bond_dissociation_enthalpy_kj_per_mol": 414}
{"substituent": "H", "molecule": "CC(C)(C)CCN", "product": "CC(C)(C)[CH]CN + [H]", "bond_dissociation_enthalpy_kj_per_mol": 417}
{"substituent": "trifluoromethoxy", "molecule": "CC(C)(C)CC(N)OC(F)(F)F", "product": "CC(C)(C)[CH]C(N)OC(F)(F)F + [H]", "bond_dissociation_enthalpy_kj_per_mol": 417}

{"substituent": "isopropyl", "molecule": "CC(C)N1CCOCC1", "product": "CC(C)N1[CH]COCC1 + [H]", "bond_dissociation_enthalpy_kj_per_mol": 385}
{"substituent": "tert-butyl", "molecule": "CC(C)(C)N1CCOCC1", "product": "CC(C)(C)N1[CH]COCC1 + [H]", "bond_dissociation_enthalpy_kj_per_mol": 385}
{"substituent": "vinyl", "molecule": "C=CN1CCOCC1", "product": "C=CN1[CH]COCC1 + [H]", "bond_dissociation_enthalpy_kj_per_mol": 386}
{"substituent": "H", "molecule": "C1COCCN1", "product": "[CH]1COCCN1 + [H]", "bond_dissociation_enthalpy_kj_per_mol": 386}
{"substituent": "carbamoyl", "molecule": "NC(=O)N1CCOCC1", "product": "NC(=O)N1[CH]COCC1 + [H]", "bond_dissociation_enthalpy_kj_per_mol": 388}
{"substituent": "phenyl", "molecule": "c1ccc(N2CCOCC2)cc1", "product": "[CH]1COCCN1c1ccccc1 + [H]", "bond_dissociation_enthalpy_kj_per_mol": 388}
{"substituent": "acetyl", "molecule": "CC(=O)N1CCOCC1", "product": "CC(=O)N1[CH]COCC1 + [H]", "bond_dissociation_enthalpy_kj_per_mol": 389}
{"substituent": "methyl", "molecule": "CN1CCOCC1", "product": "CN1[CH]COCC1 + [H]", "bond_dissociation_enthalpy_kj_per_mol": 390}
{"substituent": "ethyl", "molecule": "CCN1CCOCC1", "product": "CCN1[CH]COCC1 + [H]", "bond_dissociation_enthalpy_kj_per_mol": 390}
{"substituent": "hydroxymethyl", "molecule": "OCN1CCOCC1", "product": "OCN1[CH]COCC1 + [H]", "bond_dissociation_enthalpy_kj_per_mol": 391}
{"substituent": "cyclopropyl", "molecule": "C1CN(C2CC2)CCO1", "product": "[CH]1COCCN1C1CC1 + [H]", "bond_dissociation_enthalpy_kj_per_mol": 392}
{"substituent": "amino", "molecule": "NN1CCOCC1", "product": "NN1[CH]COCC1 + [H]", "bond_dissociation_enthalpy_kj_per_mol": 393}
{"substituent": "methoxycarbonyl", "molecule": "COC(=O)N1CCOCC1", "product": "COC(=O)N1[CH]COCC1 + [H]", "bond_dissociation_enthalpy_kj_per_mol": 394}
{"substituent": "formyl", "molecule": "O=CN1CCOCC1", "product": "O=CN1[CH]COCC1 + [H]", "bond_dissociation_enthalpy_kj_per_mol": 395}
{"substituent": "nitro", "molecule": "O=[N+]([O-])N1CCOCC1", "product": "O=[N+]([O-])N1[CH]COCC1 + [H]", "bond_dissociation_enthalpy_kj_per_mol": 395}
{"substituent": "ethynyl", "molecule": "C#CN1CCOCC1", "product": "C#CN1[CH]COCC1 + [H]", "bond_dissociation_enthalpy_kj_per_mol": 396}
{"substituent": "carboxy", "molecule": "O=C(O)N1CCOCC1", "product": "O=C(O)N1[CH]COCC1 + [H]", "bond_dissociation_enthalpy_kj_per_mol": 396}
{"substituent": "acetamido", "molecule": "CC(=O)NN1CCOCC1", "product": "CC(=O)NN1[CH]COCC1 + [H]", "bond_dissociation_enthalpy_kj_per_mol": 398}
{"substituent": "acetoxy", "molecule": "CC(=O)ON1CCOCC1", "product": "CC(=O)ON1[CH]COCC1 + [H]", "bond_dissociation_enthalpy_kj_per_mol": 400}
{"substituent": "hydroxy", "molecule": "ON1CCOCC1", "product": "ON1[CH]COCC1 + [H]", "bond_dissociation_enthalpy_kj_per_mol": 403}